## Enthalpies of isomers of C13H17FNP (computed, isolated molecules, 298.15 K, from a machine-learned potential, ±1.1 kJ/mol)

isomer                             relative enthalpy (kJ/mol)
C=C[C@@H](N/C=C\c1ccc(F)cc1)P(C)C  1.3
C=C[C@@H](N/C=C/c1ccc(F)cc1)P(C)C  0.0